Electron affinities of radicals (calculated, gas phase, 298.15 K, from a machine-learned potential, ±0.4 kcal/mol):

radical: anion; electron affinity (kcal/mol)
CP(C)CC[O]: CP(C)CC[O-]; 48.8
[CH2]S(=O)CC(O)O: [CH2-]S(=O)CC(O)O; 51.7
CS(=O)[CH]C(O)O: CS(=O)[CH-]C(O)O; 49.7
CS(=O)CC([O])O: CS(=O)CC([O-])O; 70.2